## Bond strengths of c1ccc(-c2cc(C3CC3)ccn2)cc1, calculated (isolated molecules, 298.15 K, ±0.6 kcal/mol)

bond: radicals formed; bond dissociation enthalpy (kcal/mol)
C-H: c1ccc(-c2cc([C]3CC3)ccn2)cc1 + [H] (hydrogen atom); 98.9
C-H: [c]1cc(C2CC2)cc(-c2ccccc2)n1 + [H] (hydrogen atom); 106.8
C-H: [CH]1CC1c1ccnc(-c2ccccc2)c1 + [H] (hydrogen atom); 108.5
C-H: [c]1c(C2CC2)ccnc1-c1ccccc1 + [H] (hydrogen atom); 111.1
C-H: [c]1ccccc1-c1cc(C2CC2)ccn1 + [H] (hydrogen atom); 111.2
C-H: [c]1cccc(-c2cc(C3CC3)ccn2)c1 + [H] (hydrogen atom); 112.6
C-H: [c]1ccc(-c2cc(C3CC3)ccn2)cc1 + [H] (hydrogen atom); 112.8
C-C: [c]1ccnc(-c2ccccc2)c1 + [CH]1CC1; 113.1
C-H: [c]1cnc(-c2ccccc2)cc1C1CC1 + [H] (hydrogen atom); 113.1
C-C: [c]1ccccc1 (phenyl radical) + [c]1cc(C2CC2)ccn1; 114.1